**Conformers (computed, gas phase, atoms numbered as in the SMILES, hydrogens last, ±0.4 kJ/mol)**

**O=CN[C@@H]1Cc2ccc3nccnc3c2[C@H](C(F)(F)F)C1**

conformer	shape	relative energy (kJ/mol)
1	O1-C2-N3-C4 3°; C2-N3-C4-C5 -156°; C15-C16-C17-F18 174°	0.00
2	O1-C2-N3-C4 -1°; C2-N3-C4-C5 59°; C15-C16-C17-F18 55°	5.37
3	O1-C2-N3-C4 177°; C2-N3-C4-C5 -111°; C15-C16-C17-F18 -67°	5.97
4	O1-C2-N3-C4 179°; C2-N3-C4-C5 59°; C15-C16-C17-F18 -67°	14.56
5	O1-C2-N3-C4 -3°; C2-N3-C4-C5 -74°; C15-C16-C17-F18 56°	29.00

**CS[C@@H]1CCC[C@@H]2CC[C@@H](F)CC[C@@H]21**

conformer	shape	relative energy (kJ/mol)
1	C1-S2-C3-C4 -172°; S2 on C3 equatorial; C8 on C7 equatorial; C13 on C14 axial	0.00
2	C1-S2-C3-C4 -74°; S2 on C3 equatorial; C8 on C7 equatorial; C13 on C14 axial	1.51
3	C1-S2-C3-C4 -178°; S2 on C3 equatorial; C8 on C7 equatorial; C13 on C14 axial	5.58
4	C1-S2-C3-C4 -76°; S2 on C3 equatorial; C8 on C7 equatorial; C13 on C14 axial	7.08
5	C1-S2-C3-C4 30°; S2 on C3 equatorial; C8 on C7 equatorial; C13 on C14 axial	9.73

**CS[C@@H]1CCC[C@@H]2CC[C@@H](F)CC[C@H]21**

conformer	shape	relative energy (kJ/mol)
1	C1-S2-C3-C4 -65°; S2 on C3 equatorial; C8 on C7 equatorial; C13 on C14 equatorial	0.00
2	C1-S2-C3-C4 70°; S2 on C3 equatorial; C8 on C7 equatorial; C13 on C14 equatorial	0.08
3	C1-S2-C3-C4 74°; S2 on C3 equatorial; C8 on C7 equatorial; C13 on C14 equatorial	0.23
4	C1-S2-C3-C4 -64°; S2 on C3 equatorial; C8 on C7 equatorial; C13 on C14 equatorial	1.51
5	C1-S2-C3-C4 -133°; S2 on C3 equatorial; C8 on C7 equatorial; C13 on C14 equatorial	4.95